Reaction energies, calculated (isolated molecules, 298.15 K, from a machine-learned potential, ±0.04 eV):

reaction                                                                           heat of reaction (eV)  Gibbs energy of reaction (eV)
COc1cccc2cc(NC(C)=O)[nH]c12 + O ⇌ CC(=O)O + COc1cccc2cc(N)[nH]c12                  0.221                  0.147
COc1cccc2cc(NC(C)=O)[nH]c12 + ClCl ⇌ COc1cccc2cc(NC(=O)CCl)[nH]c12 + Cl            -1.151                 -1.094
COc1cccc2cc(SC)[nH]c12 + O[N+](=O)[O-] ⇌ COc1cccc2c([N+](=O)[O-])c(SC)[nH]c12 + O  -1.300                 -1.210
COc1cccc2cc(SC)[nH]c12 + ClCl ⇌ COc1c(Cl)ccc2cc(SC)[nH]c12 + Cl                    -1.113                 -1.104